Geometry (computed, isolated molecules, Å, at the energy minimum)

**O=Cc1ccc2c(Br)c[nH]c2c1, C9H6BrNO**

18
C9H6BrNO
C 1.581 2.544 -1.081
C -0.925 -2.115 0.867
C 1.835 0.230 -0.212
H -3.131 -2.161 1.033
C -2.211 -1.662 0.785
C -0.900 0.010 0.067
H 2.683 2.537 -1.156
H -1.018 2.044 -0.700
N -2.198 -0.375 0.303
C -0.393 1.205 -0.424
C -0.059 -1.075 0.417
C 1.328 -0.958 0.275
Br -0.393 -3.803 1.456
H -3.010 0.188 0.139
C 0.986 1.299 -0.559
H 2.903 0.354 -0.336
O 0.947 3.520 -1.414
H 1.977 -1.781 0.541

Rotational constants (GHz): 2.075, 0.322, 0.279

**FC(F)(F)OCOCOCS, C4H7F3O3S**

18
C4H7F3O3S
O -1.782 -0.787 -0.034
C 1.085 -0.543 0.095
F 3.797 -0.177 -0.489
H -2.617 1.763 1.677
F 3.243 0.156 -2.544
H 1.825 -0.402 0.877
H -2.820 -1.464 1.534
S -3.492 0.792 1.394
C 2.812 0.229 -1.299
C -2.290 -0.558 1.263
H -1.559 1.201 -0.517
F 2.579 1.507 -1.004
C -1.015 0.259 -0.545
H -0.771 -0.020 -1.567
O 1.719 -0.545 -1.188
H -1.486 -0.375 1.974
H 0.614 -1.520 0.163
O 0.159 0.482 0.211

Rotational constants (GHz): 2.957, 0.327, 0.323

**COC(=O)[C@@H]1C[C@H]1C(=O)Oc1csnn1, C8H8N2O4S**

23
C8H8N2O4S
O -0.133 -1.452 -2.912
O 0.684 1.268 1.721
C -0.897 -0.748 -0.826
H 0.567 -2.108 -4.684
H 0.591 -0.330 -4.503
C -0.754 0.460 0.088
C 1.538 0.312 3.857
H 1.088 -0.660 3.911
C -2.091 -0.185 -0.125
N 2.780 2.400 4.182
H -0.487 -1.677 -0.467
C 0.028 -1.241 -4.321
C 1.403 1.264 2.881
C -0.084 0.201 1.376
H -2.482 -0.764 0.696
H -0.565 1.409 -0.387
H -2.790 0.370 -0.730
O -1.177 0.537 -2.814
C -0.766 -0.461 -2.275
H -0.944 -1.162 -4.802
O -0.193 -0.800 2.032
N 2.103 2.411 3.088
S 2.582 0.958 5.013

Rotational constants (GHz): 1.600, 0.192, 0.188

**CC(=O)NC(=O)[C@@H]1CCCN[C@](C)(F)C1, C10H17FN2O2**

32
C10H17FN2O2
H 0.097 -3.247 -0.442
C 1.428 -1.132 -1.181
N -0.146 2.235 0.794
H -0.246 4.408 3.365
N 0.445 -1.793 -1.950
C -1.725 -2.135 -0.843
C 0.011 3.411 1.537
C 2.084 -0.044 -2.002
H -0.631 -3.560 -2.004
H 0.203 2.327 -0.147
C -0.541 -0.054 0.088
H 2.933 0.368 -1.462
C 0.885 -0.630 0.152
C -1.602 -1.133 0.299
H 0.055 2.652 3.532
H 0.898 -1.457 0.862
F 2.478 -2.031 -0.824
H -2.162 -1.646 -1.717
H -2.416 -2.922 -0.535
H 2.435 -0.449 -2.950
H 1.368 0.748 -2.212
C -0.414 -2.771 -1.285
C -0.454 3.423 2.960
H -0.689 0.427 -0.884
O 0.515 4.365 0.987
H 1.593 0.110 0.528
H -1.368 -1.651 1.230
O -1.137 0.788 2.264
H -2.569 -0.653 0.456
H -1.515 3.196 3.014
C -0.666 1.005 1.171
H 0.851 -2.153 -2.800

Rotational constants (GHz): 1.000, 0.339, 0.283